Bond lengths and angles, computed (gas phase, atoms numbered as in the SMILES, hydrogens last):

C=CCc1cccc(CC(N)=O)c1:

bond: length (Å)
- C1=C2: 1.332
- C2-C3: 1.506
- C3-C4: 1.502
- C4:C5: 1.394
- C5:C6: 1.390
- C6:C7: 1.391
- C7:C8: 1.395
- C8-C9: 1.502
- C9-C10: 1.526
- C10-N11: 1.355
- C10=O12: 1.215
- C8:C13: 1.395
- C13:C4: 1.393

angle: value (degrees)
- C1-C2-C3: 125.7
- C2-C3-C4: 114.1
- C3-C4-C5: 120.7
- C3-C4-C13: 120.5
- C5-C4-C13: 118.7
- C4-C5-C6: 120.5
- C5-C6-C7: 120.1
- C6-C7-C8: 120.4
- C7-C8-C9: 120.8
- C7-C8-C13: 118.7
- C9-C8-C13: 120.5
- C8-C9-C10: 116.3
- C9-C10-N11: 116.4
- C9-C10-O12: 120.8

C=CCc1cccc(CCO)c1:

bond: length (Å)
- C1=C2: 1.332
- C2-C3: 1.506
- C3-C4: 1.502
- C4:C5: 1.392
- C5:C6: 1.391
- C6:C7: 1.389
- C7:C8: 1.396
- C8-C9: 1.503
- C9-C10: 1.527
- C10-O11: 1.415
- C8:C12: 1.395
- C12:C4: 1.395

angle: value (degrees)
- C1-C2-C3: 125.8
- C2-C3-C4: 114.1
- C3-C4-C5: 120.9
- C3-C4-C12: 120.3
- C5-C4-C12: 118.8
- C4-C5-C6: 120.4
- C5-C6-C7: 120.2
- C6-C7-C8: 120.5
- C7-C8-C9: 120.6
- C7-C8-C12: 118.6
- C9-C8-C12: 120.7
- C8-C9-C10: 111.3
- C9-C10-O11: 112.5
- C8-C12-C4: 121.6